Calculated conformers (isolated molecules, atoms numbered as in the SMILES, hydrogens last, machine-learned potential, ±0.4 kJ/mol):

**C#CC/C(=C\C=C)C(=O)OC(C)=O**

| conformer | shape | energy above the lowest (kJ/mol) |
| --- | --- | --- |
| 1 | C2-C3-C4-C5 76°; C4-C5-C6-C7 178°; C3-C4-C8-O9 -5°; C4-C8-O10-C11 144°; C8-O10-C11-C12 155° | 0.0 |
| 2 | C2-C3-C4-C5 -79°; C4-C5-C6-C7 -179°; C3-C4-C8-O9 3°; C4-C8-O10-C11 -170°; C8-O10-C11-C12 35° | 0.3 |
| 3 | C2-C3-C4-C5 107°; C4-C5-C6-C7 179°; C3-C4-C8-O9 172°; C4-C8-O10-C11 166°; C8-O10-C11-C12 -41° | 0.7 |
| 4 | C2-C3-C4-C5 -95°; C4-C5-C6-C7 -179°; C3-C4-C8-O9 -178°; C4-C8-O10-C11 172°; C8-O10-C11-C12 -42° | 4.8 |

**CC(=O)CP(C)C**

| conformer | shape | energy above the lowest (kJ/mol) |
| --- | --- | --- |
| 1 | C1-C2-C4-P5 83°; C2-C4-P5-C6 176° | 0.0 |
| 2 | C1-C2-C4-P5 101°; C2-C4-P5-C6 -43° | 1.0 |
| 3 | C1-C2-C4-P5 66°; C2-C4-P5-C6 167° | 9.3 |
| 4 | C1-C2-C4-P5 180°; C2-C4-P5-C6 52° | 11.0 |

**CP(C)CC(=O)[SiH3]**

| conformer | shape | energy above the lowest (kJ/mol) |
| --- | --- | --- |
| 1 | C1-P2-C4-C5 -180°; P2-C4-C5-O6 106° | 0.0 |
| 2 | C1-P2-C4-C5 -176°; P2-C4-C5-O6 15° | 8.4 |
| 3 | C1-P2-C4-C5 52°; P2-C4-C5-O6 0° | 12.7 |

**Clc1ccc([C@@H]2CN2c2cccs2)cc1**

| conformer | shape | energy above the lowest (kJ/mol) |
| --- | --- | --- |
| 1 | C4-C5-C6-C7 53°; C7-N8-C9-C10 -43° | 0.0 |
| 2 | C4-C5-C6-C7 -126°; C7-N8-C9-C10 118° | 0.8 |

**C1CC[C@@H]2CO[C@@H]2NC1**

| conformer | shape | energy above the lowest (kJ/mol) |
| --- | --- | --- |
| 1 | differs in other angles | 0.0 |
| 2 | differs in other angles | 1.5 |
| 3 | differs in other angles | 11.0 |

**C1CC[C@@H]2CO[C@H]2NC1**

| conformer | shape | energy above the lowest (kJ/mol) |
| --- | --- | --- |
| 1 | differs in other angles | 0.0 |
| 2 | differs in other angles | 4.1 |